Reaction energies (calculated, isolated molecules, 298.15 K, ±1 kcal/mol):

reaction,type,reaction enthalpy (kcal/mol)
CC(C(Br)Br)C(CCO)(c1nnsn1)n1cnnn1 ⇌ C=CC(c1nnsn1)(C(C)C(Br)Br)n1cnnn1 + O (water),reverse of the addition of water to the C=C bond,8.5
C=CC(c1nnsn1)(C(C)C(Br)Br)n1nnnc1Cl + Cl (hydrogen chloride) ⇌ C=CC(c1nnsn1)(C(C)C(Br)Br)n1cnnn1 + ClCl (chlorine),reverse of the chlorination of the aromatic ring,22.8